**Conformers (calculated, isolated molecules, atoms numbered as in the SMILES, hydrogens last, from a machine-learned potential, ±0.1 kcal/mol)**

**CC(=O)N[C@]1([C@@H](C)c2nnno2)OCC[C@H](NO)S1**

conformer	shape	ΔE (kcal/mol)
1	C1-C2-N4-C5 165°; C2-N4-C5-C6 -64°; N4-C5-C6-C7 176°; C5-C6-C8-N9 71°; C15-C16-N17-O18 173°	0.00
2	C1-C2-N4-C5 176°; C2-N4-C5-C6 51°; N4-C5-C6-C7 55°; C5-C6-C8-N9 -95°; C15-C16-N17-O18 -48°	0.75
3	C1-C2-N4-C5 -169°; C2-N4-C5-C6 -62°; N4-C5-C6-C7 -171°; C5-C6-C8-N9 -89°; C15-C16-N17-O18 71°; N4 on C5 axial; C6 on C5 equatorial; N17 on C16 axial	0.94
4	C1-C2-N4-C5 -15°; C2-N4-C5-C6 174°; N4-C5-C6-C7 -61°; C5-C6-C8-N9 -66°; C15-C16-N17-O18 -66°; N4 on C5 equatorial; C6 on C5 axial; N17 on C16 equatorial; hydrogen bond N4-H···N9 2.20 Å	1.10
5	C1-C2-N4-C5 180°; C2-N4-C5-C6 55°; N4-C5-C6-C7 47°; C5-C6-C8-N9 -127°; C15-C16-N17-O18 167°	1.68

**CC(=O)N[C@]1([C@@H](C)c2nnno2)OCC[C@@H](NO)S1**

conformer	shape	ΔE (kcal/mol)
1	C1-C2-N4-C5 -176°; C2-N4-C5-C6 55°; N4-C5-C6-C7 51°; C5-C6-C8-N9 -112°; C15-C16-N17-O18 -60°; N4 on C5 axial; C6 on C5 equatorial; N17 on C16 equatorial	0.00
2	C1-C2-N4-C5 -179°; C2-N4-C5-C6 56°; N4-C5-C6-C7 48°; C5-C6-C8-N9 -117°; C15-C16-N17-O18 66°; N4 on C5 axial; C6 on C5 equatorial; N17 on C16 equatorial	0.06
3	C1-C2-N4-C5 164°; C2-N4-C5-C6 -53°; N4-C5-C6-C7 176°; C5-C6-C8-N9 70°; C15-C16-N17-O18 67°; N4 on C5 axial; C6 on C5 equatorial; N17 on C16 equatorial	0.13
4	C1-C2-N4-C5 174°; C2-N4-C5-C6 -176°; N4-C5-C6-C7 -60°; C5-C6-C8-N9 -67°; C15-C16-N17-O18 62°; hydrogen bond N4-H···N9 2.20 Å	2.19
5	C1-C2-N4-C5 173°; C2-N4-C5-C6 -170°; N4-C5-C6-C7 67°; C5-C6-C8-N9 -92°; C15-C16-N17-O18 -165°; hydrogen bond O18-H···N9 2.11 Å	3.40

**CC(=O)N/C=C/Cc1ccccc1**

conformer	shape	ΔE (kcal/mol)
1	C1-C2-N4-C5 -178°; C2-N4-C5-C6 179°; C5-C6-C7-C8 116°; C6-C7-C8-C9 -58°	0.00
2	C1-C2-N4-C5 179°; C2-N4-C5-C6 180°; C5-C6-C7-C8 -120°; C6-C7-C8-C9 -98°	0.16
3	C1-C2-N4-C5 -178°; C2-N4-C5-C6 179°; C5-C6-C7-C8 -1°; C6-C7-C8-C9 90°	0.44
4	C1-C2-N4-C5 0°; C2-N4-C5-C6 -180°; C5-C6-C7-C8 0°; C6-C7-C8-C9 -88°	0.82
5	C1-C2-N4-C5 1°; C2-N4-C5-C6 179°; C5-C6-C7-C8 -121°; C6-C7-C8-C9 -96°	1.74

**c1nnnn1CNC[C@H]1CCC[C@H]2CNCNCC[C@@H]21**

conformer	shape	ΔE (kcal/mol)
1	N4-N5-C6-N7 76°; N5-C6-N7-C8 61°; C6-N7-C8-C9 174°; N7-C8-C9-C10 -66°; C8 on C9 equatorial; C14 on C13 equatorial; C19 on C20 equatorial	0.00
2	N4-N5-C6-N7 -70°; N5-C6-N7-C8 -58°; C6-N7-C8-C9 -180°; N7-C8-C9-C10 65°; C8 on C9 equatorial; C14 on C13 equatorial; C19 on C20 equatorial	2.00
3	N4-N5-C6-N7 94°; N5-C6-N7-C8 -60°; C6-N7-C8-C9 -172°; N7-C8-C9-C10 -67°; C8 on C9 equatorial; C14 on C13 equatorial; C19 on C20 equatorial	2.33
4	N4-N5-C6-N7 130°; N5-C6-N7-C8 -77°; C6-N7-C8-C9 178°; N7-C8-C9-C10 -65°; C8 on C9 equatorial; C14 on C13 equatorial; C19 on C20 equatorial	2.56
5	N4-N5-C6-N7 -64°; N5-C6-N7-C8 -60°; C6-N7-C8-C9 -107°; N7-C8-C9-C10 61°; C8 on C9 equatorial; C14 on C13 equatorial; C19 on C20 equatorial	3.80

**c1nnnn1CNC[C@H]1CCC[C@@H]2CNCNCC[C@H]21**

conformer	shape	ΔE (kcal/mol)
1	N4-N5-C6-N7 -130°; N5-C6-N7-C8 77°; C6-N7-C8-C9 -176°; N7-C8-C9-C10 65°; C8 on C9 axial; C14 on C13 equatorial; C19 on C20 equatorial	0.00
2	N4-N5-C6-N7 -120°; N5-C6-N7-C8 68°; C6-N7-C8-C9 57°; N7-C8-C9-C10 60°; C8 on C9 axial; C14 on C13 equatorial; C19 on C20 equatorial	0.80
3	N4-N5-C6-N7 94°; N5-C6-N7-C8 -61°; C6-N7-C8-C9 -106°; N7-C8-C9-C10 60°; C8 on C9 axial; C14 on C13 equatorial; C19 on C20 equatorial	1.00
4	N4-N5-C6-N7 106°; N5-C6-N7-C8 -75°; C6-N7-C8-C9 159°; N7-C8-C9-C10 168°; C8 on C9 axial; C14 on C13 equatorial; C19 on C20 equatorial	2.15
5	N4-N5-C6-N7 -60°; N5-C6-N7-C8 -58°; C6-N7-C8-C9 -105°; N7-C8-C9-C10 59°; C8 on C9 axial; C14 on C13 equatorial; C19 on C20 equatorial	2.23

**c1nnnn1CNC[C@H]1CCC[C@@H]2CNCNCC[C@@H]21**

conformer	shape	ΔE (kcal/mol)
1	N4-N5-C6-N7 -60°; N5-C6-N7-C8 -59°; C6-N7-C8-C9 82°; N7-C8-C9-C10 54°; C8 on C9 equatorial; C14 on C13 axial; C19 on C20 equatorial	0.00
2	N4-N5-C6-N7 -104°; N5-C6-N7-C8 81°; C6-N7-C8-C9 -166°; N7-C8-C9-C10 -65°; C8 on C9 equatorial; C14 on C13 axial; C19 on C20 equatorial	0.33
3	N4-N5-C6-N7 93°; N5-C6-N7-C8 -60°; C6-N7-C8-C9 178°; N7-C8-C9-C10 56°; C8 on C9 equatorial; C14 on C13 axial; C19 on C20 equatorial	0.85
4	N4-N5-C6-N7 -96°; N5-C6-N7-C8 52°; C6-N7-C8-C9 66°; N7-C8-C9-C10 57°; C8 on C9 equatorial; C14 on C13 axial; C19 on C20 equatorial	1.07
5	N4-N5-C6-N7 135°; N5-C6-N7-C8 167°; C6-N7-C8-C9 59°; N7-C8-C9-C10 53°; C8 on C9 equatorial; C14 on C13 axial; C19 on C20 equatorial	2.20